Bonds broken and formed (computed, isolated molecules, 298.15 K, bond dissociation enthalpies in kcal/mol, ±0.5 kcal/mol):

N#CCC=CC=CN + hydrogen peroxide (OO) -> N#CC(O)C=CC=CN + water (O); broken C-H in N#CCC=CC=CN 74.1, O-O in hydrogen peroxide (OO) 50.1; formed C-O in N#CC(O)C=CC=CN 66.2, H-O in water (O) 118.6; ΔH 124.2 - 184.8 = -60.6 kcal/mol

OCCCCCF + hydrogen peroxide (OO) -> OCCCC(O)CF + water (O); broken C-H in OCCCCCF 99.8, O-O in hydrogen peroxide (OO) 50.1; formed C-O in OCCCC(O)CF 98.6, H-O in water (O) 118.6; ΔH 149.9 - 217.2 = -67.3 kcal/mol

CC(C)(CO)[N+](=O)[O-] + chloromethane (CCl) -> ethanol (CCO) + CC(C)(Cl)[N+](=O)[O-]; broken C-C in CC(C)(CO)[N+](=O)[O-] 82.3, C-Cl in chloromethane (CCl) 83.6; formed C-C in ethanol (CCO) 87.0, C-Cl in CC(C)(Cl)[N+](=O)[O-] 74.0; ΔH 165.9 - 161.0 = 4.9 kcal/mol